Calculated electron affinities of radicals (isolated molecules, 298.15 K, ±2 kJ/mol)

{"radical": "[CH2]C(=O)Oc1cccc(OCN)c1", "anion": "[CH2-]C(=O)Oc1cccc(OCN)c1", "electron_affinity_kj_per_mol": 225.8}
{"radical": "[CH2]C(=O)NC1(OC(=O)c2ccccc2)CCc2ncnnc2N1", "anion": "[CH2-]C(=O)NC1(OC(=O)c2ccccc2)CCc2ncnnc2N1", "electron_affinity_kj_per_mol": 244.5}
{"radical": "N#C[C](N)C(=O)NCCl", "anion": "N#C[C-](N)C(=O)NCCl", "electron_affinity_kj_per_mol": 247.8}
{"radical": "N#CC([NH])C(=O)NCCl", "anion": "N#CC([NH-])C(=O)NCCl", "electron_affinity_kj_per_mol": 249.6}
{"radical": "CC(=O)NC1(OC(=O)c2ccccc2)CCc2ncnnc2[N]1", "anion": "CC(=O)NC1(OC(=O)c2ccccc2)CCc2ncnnc2[N-]1", "electron_affinity_kj_per_mol": 315.1}
{"radical": "[O]B(O)OCc1cccs1", "anion": "[O-]B(O)OCc1cccs1", "electron_affinity_kj_per_mol": 340.0}
{"radical": "CC(=O)[N]C1(OC(=O)c2ccccc2)CCc2ncnnc2N1", "anion": "CC(=O)[N-]C1(OC(=O)c2ccccc2)CCc2ncnnc2N1", "electron_affinity_kj_per_mol": 365.5}
{"radical": "N#CC(N)C(=O)[N]CCl", "anion": "N#CC(N)C(=O)[N-]CCl", "electron_affinity_kj_per_mol": 383.7}